## Proton affinities, calculated (gas phase, 298.15 K, ±1.7 kJ/mol)

### OC(S)Cl

ion formed: atom, proton affinity (kJ/mol)
OC([SH2+])Cl: S, 742.8
[OH2+]C(S)Cl: O, 720.3

### OC(S)S

OC(S)[SH2+]: S, 765.1

### OC(S)c1ccncc1

OC(S)c1cc[nH+]cc1: N, 943.5
OC([SH2+])c1ccncc1: S, 777.8

### OCCC(O)S

OC(S)CC[OH2+]: O, 841.6
OCCC([OH2+])S: O, 840.2
OCCC(O)[SH2+]: S, 821.5